Isomers, computed (isolated molecules, 298.15 K, from a machine-learned potential, ±0.03 eV)

C7H12N2O2

isomer: relative enthalpy (eV)
CC(=O)CC(=O)/N=C/N(C)C: 0.000
C=CCC(=N)OCNC(C)=O: 0.037
C=CCCNC(=O)[C@H](N)C=O: 0.213
C=CCC[C@H](N=O)NC(C)=O: 2.117
C=CC[C@H](CNC(C)=O)N=O: 2.143
CC(C)(C)C[C@H](C#N)[N+](=O)[O-]: 2.690

C16H19N5O2

Oc1ncnc2cc(/N=N/[C@H]3CN[C@H]4OCCC[C@H]4C3)ccc12: 0.000
N#Cc1nc(C(=O)O)nnc1N[C@]12CCCC[C@]13CCC[C@@H]3C2: 0.409
CC[C@]1(C)CN[C@]2(/C=C/c3ccnnc3)C[C@H](C#N)[C@]12[N+](=O)[O-]: 4.283